# Computed tautomeric equilibria (gas phase, 298.15 K, ±1.4 to 3 kJ/mol)

tautomer A: tautomer B | ΔH (A to B) (kJ/mol) | ΔG (A to B) (kJ/mol) | B at equilibrium (%)
COCC=C(O)SC: COCCC(=O)SC | -74.0 | -76.7 | >99
C=C(O)CCC(=N)OCOc1ccccc1: CC(=O)CCC(=N)OCOc1ccccc1 | -56.5 | -57.0 | >99
CC(O)=CCC(=N)OCOc1ccccc1: CC(=O)CCC(=N)OCOc1ccccc1 | -41.8 | -43.7 | >99
O=C1C=C(O)OC1=O: O=C1C=C(O)C(=O)O1 | -61.0 | -59.9 | >99
O=C1CC(=O)C(=O)O1: O=C1C=C(O)C(=O)O1 | -17.6 | -14.2 | >99
COCOC(O)=NCS(C)(=O)=O: COCOC(=O)NCS(C)(=O)=O | -66.8 | -70.8 | >99
COC(=O)C1C=CC2=C(OC)C=NC2=C1: COC(=O)c1ccc2c(OC)c[nH]c2c1 | -138.8 | -139.3 | >99
COC(O)=c1ccc2c(c1)N=CC=2OC: COC(=O)c1ccc2c(OC)c[nH]c2c1 | -179.5 | -179.0 | >99
CSc1cccc(NC=C(N)O)c1: CSc1cccc(NCC(N)=O)c1 | -88.3 | -88.0 | >99
CSc1cccc(N=CC(N)O)c1: CSc1cccc(NCC(N)=O)c1 | -93.4 | -92.5 | >99
CSc1cccc(NCC(=N)O)c1: CSc1cccc(NCC(N)=O)c1 | -52.2 | -52.6 | >99
CS(=O)(=O)C(C=CO)Cc1ccc([N+](=O)[O-])cc1: CS(=O)(=O)C(CC=O)Cc1ccc([N+](=O)[O-])cc1 | -22.7 | -23.7 | >99
CCCN=C(O)CCc1ccccc1: CCCNC(=O)CCc1ccccc1 | -55.3 | -57.7 | >99
CCCNC(O)=CCc1ccccc1: CCCNC(=O)CCc1ccccc1 | -112.8 | -113.4 | >99
N=C(O)C1C=CCC=C1: NC(=O)C1C=CCC=C1 | -48.0 | -49.5 | >99
NC(O)=C1C=CCC=C1: NC(=O)C1C=CCC=C1 | -60.5 | -60.9 | >99
CC(C)=C1C=C(C#N)C=CN1: CC(C)c1cc(C#N)ccn1 | -84.2 | -79.6 | >99
OC=C1CCN(Cc2ccccc2)C1: O=CC1CCN(Cc2ccccc2)C1 | -34.2 | -35.3 | >99
C=CCNC(=C)O: C=CCNC(C)=O | -101.4 | -105.2 | >99
C=CCN=C(C)O: C=CCNC(C)=O | -54.5 | -56.8 | >99